Distorted molecules, calculated positions (Å) and forces (eV/Å, ±0.009). Atoms in the order of the SMILES, hydrogens last

CSC1=C[C@H]1[SiH3]

Energy above the relaxed shape: 0.537 eV

14
positions, forces
C -2.565 0.526 1.156 -2.389 -0.964 2.397
S -1.424 -0.861 1.005 -0.096 -0.052 0.104
C -0.404 -0.239 -0.204 -0.062 0.034 0.026
C -0.030 0.672 -1.047 0.021 0.024 -0.013
C 0.834 -0.588 -1.006 0.006 -0.030 -0.039
Si 2.517 -0.565 -0.208 0.012 -0.003 -0.003
H -2.034 1.412 1.491 -0.113 -0.026 0.146
H -3.051 0.714 0.203 -0.147 -0.055 0.104
H -3.460 0.189 2.044 2.770 1.052 -2.749
H -0.153 1.635 -1.501 0.000 -0.003 -0.004
H 0.686 -1.306 -1.815 0.000 0.017 0.021
H 3.554 -0.174 -1.188 0.000 0.001 0.002
H 2.884 -1.893 0.327 -0.001 0.000 0.001
H 2.498 0.418 0.893 -0.001 0.005 0.006

C=C[C@H](O)/C=C\C(=O)N(C)C

Energy above the relaxed shape: 7.855 eV

24
positions, forces
C 2.567 1.562 -3.163 4.860 6.242 2.742
C 2.149 1.558 -1.886 3.020 1.197 0.348
C 1.063 0.704 -1.561 3.570 -1.615 5.560
O 0.639 -0.035 -2.583 -3.322 -1.944 -0.024
C 0.117 1.341 -0.549 3.954 0.039 -6.247
C -0.680 0.646 0.106 -6.638 5.990 5.732
C -0.854 -0.676 0.464 -0.352 3.857 2.925
O -0.682 -1.443 -0.358 1.864 -7.349 -8.331
N -1.182 -1.024 1.644 -3.600 -2.006 4.409
C -1.559 -0.063 2.745 -0.679 -9.078 2.462
C -1.593 -2.584 1.758 5.084 5.258 6.966
H 3.399 2.477 -3.459 -1.987 -3.135 0.782
H 2.056 1.200 -3.929 -2.178 -1.720 -2.967
H 2.789 1.858 -0.893 -1.592 0.030 -2.939
H 1.756 0.033 -0.845 -1.472 0.202 -0.775
H 0.019 -0.634 -2.057 0.671 0.262 -1.577
H -0.040 2.310 -0.862 -0.591 2.287 0.388
H -1.498 1.578 0.598 1.740 -3.256 -0.788
H -2.664 -0.043 2.973 1.421 0.573 -0.531
H -0.948 0.705 2.646 1.960 3.915 0.000
H -1.022 -0.912 3.743 -1.691 3.061 -2.214
H -1.295 -3.020 0.923 0.463 -2.065 -3.608
H -2.535 -2.591 2.223 -1.040 -0.596 0.175
H -0.574 -2.806 2.682 -3.465 -0.146 -2.490

C=C[C@H](CC)N/C=C/C

Energy above the relaxed shape: 5.211 eV

24
positions, forces
C 2.159 -0.115 2.260 19.988 3.197 2.656
C 1.060 -0.278 1.958 -15.693 -5.390 2.177
C 0.353 -0.155 0.766 -3.841 1.432 -1.626
C -0.905 0.878 1.049 5.122 1.241 -2.814
C -0.355 2.367 1.100 4.801 -4.106 1.721
N -0.193 -1.409 0.289 -1.996 2.261 -1.856
C -0.568 -1.545 -1.088 1.525 1.676 3.182
C -0.528 -0.570 -1.943 -1.164 2.384 -5.273
C -0.954 -0.786 -3.649 -5.914 -4.289 8.607
H 2.792 -0.391 3.207 -1.859 0.725 -1.704
H 2.861 0.287 1.393 -0.929 -0.613 1.811
H 0.470 -0.763 2.858 0.231 0.817 -1.764
H 0.989 0.281 0.056 0.928 0.754 -1.449
H -1.438 0.812 0.167 -1.730 -0.380 -1.450
H -1.334 0.410 1.841 -1.681 -0.397 2.528
H 0.493 2.343 1.985 -2.021 0.471 -2.073
H -1.082 2.992 1.359 -2.860 2.783 1.053
H 0.181 2.714 0.185 -0.649 -0.637 0.545
H 0.221 -2.186 0.635 1.478 -2.718 1.268
H -0.894 -2.464 -1.368 -0.631 -2.727 -0.592
H -0.390 0.487 -1.729 0.419 -0.344 0.297
H -1.102 -2.020 -3.486 0.212 3.400 -1.599
H -1.922 -0.201 -3.809 1.348 -1.177 0.042
H -0.217 -0.475 -4.172 4.916 1.641 -3.686